## Reaction thermochemistry (calculated, isolated molecules, 298.15 K, ±0.03 eV)

reaction: reaction enthalpy (eV); ΔG (eV)
COCCC(Br)c1ccc([N+](=O)[O-])cc1 + C (methane) ⇌ CCCOC + O=[N+]([O-])c1ccc(CBr)cc1: 0.286; 0.152
COCCC(Br)c1ccc([N+](=O)[O-])cc1 + 3 [H][H] (hydrogen) ⇌ COCCC(Br)c1ccc(N)cc1 + 2 O (water): -4.759; -4.627
COCCC(Cl)Br + ClCl (chlorine) ⇌ ClCOCCC(Cl)Br + Cl (hydrogen chloride): -1.389; -1.348
COCCC(Cl)Br + Cl (hydrogen chloride) ⇌ COCCC(Cl)Cl + Br (hydrogen bromide): 0.137; 0.130
COCCC(S)Br + ClCl (chlorine) ⇌ SC(Br)CCOCCl + Cl (hydrogen chloride): -1.390; -1.354
COCCC(S)Br + Cl (hydrogen chloride) ⇌ COCCC(S)Cl + Br (hydrogen bromide): 0.098; 0.094
COCCCBr + Cl (hydrogen chloride) ⇌ COCCCCl + Br (hydrogen bromide): 0.095; 0.090
COCCCBr + ClCl (chlorine) ⇌ COC(Cl)CCBr + Cl (hydrogen chloride): -1.494; -1.461
COc1ccc(C(Br)CCN)cc1 + ClCl (chlorine) ⇌ COc1ccc(C(Br)CCN)c(Cl)c1 + Cl (hydrogen chloride): -1.244; -1.209
COc1ccc(C(Br)CCN)cc1 + C (methane) ⇌ CCC(Br)c1ccc(OC)cc1 + CN (methylamine): 0.223; 0.131
COc1ccc(C(Br)CCO)cc1 + Cl (hydrogen chloride) ⇌ COc1ccc(C(Cl)CCO)cc1 + Br (hydrogen bromide): 0.099; 0.090
COc1ccc(C(Br)CCO)cc1 + ClCl (chlorine) ⇌ COc1ccc(C(Br)C(Cl)CO)cc1 + Cl (hydrogen chloride): -1.295; -1.246
COc1ccc(C(Br)C[Si](C)(C)C)cc1 + C (methane) ⇌ COc1ccc(C)cc1 + C[Si](C)(C)CCBr: 0.269; 0.073
COc1ccc(C(Br)C[Si](C)(C)C)cc1 + C (methane) ⇌ COc1ccc(C(C)Br)cc1 + C[Si](C)(C)C: 0.095; 0.019
COc1ccc(C(C)Br)cc1 + ClCl (chlorine) ⇌ COc1ccc(C(C)(Cl)Br)cc1 + Cl (hydrogen chloride): -1.127; -1.079
COc1ccc(C(C)Br)cc1 + C (methane) ⇌ CC (ethane) + COc1ccc(CBr)cc1: 0.213; 0.160